# Heats of reaction (calculated, gas phase, 298.15 K, machine-learned potential, ±0.5 kcal/mol)

| reaction | type | heat of reaction (kcal/mol) | ΔG (kcal/mol) |
| --- | --- | --- | --- |
| C=CCC#CCC#N + [H][H] = C=CCC=CCC#N | hydrogenation of the C#C bond to C=C | -42.4 | -33.1 |